## Reaction thermochemistry (computed, gas phase, 298.15 K, from a machine-learned potential, ±3 kJ/mol)

reaction	heat of reaction (kJ/mol)
C=CC1=CC(=O)OC1=O + hydrogen, [H][H] → CCC1=CC(=O)OC1=O	-121.9
C=CC1=CC(=O)OC1=O + hydrogen chloride, Cl → C=CC1C(=O)OC(=O)C1Cl	-8.3
C=CC1=CC(=O)OC1=O + 1,3-butadiene, C=CC=C → O=C1C=C(C2CC=CCC2)C(=O)O1	-160.8
C=CC1=CC(=O)OC1=O + water, O → C=CC1C(=O)OC(=O)C1O	-5.2
C=CC1=CC(=O)OC1=O + hydrogen bromide, Br → O=C1C=C(CCBr)C(=O)O1	-60.8
C=CC1=CC(=O)OC1=O + bromine, BrBr → O=C1C=C(C(Br)CBr)C(=O)O1	-97.5
C=CC1=CC(=O)OC1=O + bromine, BrBr → C=CC1(Br)C(=O)OC(=O)C1Br	-48.2
C=CC1=CC(=O)OC1=O + hydrogen, [H][H] → C=CC1CC(=O)OC1=O	-93.0
CC(=O)CC1=CC(=O)OC1=O + methanol, CO → COC(C)(O)CC1=CC(=O)OC1=O	-49.3
CC(=O)CC1=CC(=O)OC1=O + chlorine, ClCl → CC(=O)C(Cl)C1=CC(=O)OC1=O + hydrogen chloride, Cl	-102.5
CC(=O)CC1=CC(=O)OC1=O + hydroxylamine, NO → CC(CC1=CC(=O)OC1=O)=NO + water, O	-47.7
CC(=O)CC1=CC(=O)OC1=O + methane, C → ethane, CC + O=CCC1=CC(=O)OC1=O	44.1
CC(=O)CC1=CC(=O)OC1=O + hydrogen cyanide, C#N → CC(O)(C#N)CC1=CC(=O)OC1=O	-47.1
CC(=O)CC1=CC(=O)OC1=O + bromine, BrBr → CC(=O)CC1(Br)C(=O)OC(=O)C1Br	-72.7
CC(=O)CC1=CC(=O)OC1=O + water, O → CC(=O)CC1C(=O)OC(=O)C1O	-29.8
CC(=O)CC1=CC(=O)OC1=O + methylamine, CN → CN=C(C)CC1=CC(=O)OC1=O + water, O	-2.0
CC(=O)NC1=CC(=O)OC1=O + hydrogen chloride, Cl → CC(=O)NC1(Cl)CC(=O)OC1=O	-12.5
CC(=O)NC1=CC(=O)OC1=O + hydrogen chloride, Cl → CC(=O)NC1C(=O)OC(=O)C1Cl	1.0
CC(=O)NC1=CC(=O)OC1=O + bromine, BrBr → CC(=O)NC1(Br)C(=O)OC(=O)C1Br	-47.2
CC(=O)NC1=CC(=O)OC1=O + hydrogen bromide, Br → CC(=O)NC1(Br)CC(=O)OC1=O	-22.6
CC(=O)NC1=CC(=O)OC1=O + hydrogen bromide, Br → CC(=O)NC1C(=O)OC(=O)C1Br	-8.2
CC(=O)NC1=CC(=O)OC1=O + water, O → CC(=O)NC1C(=O)OC(=O)C1O	-1.3
CC(=O)NC1=CC(=O)OC1=O + methane, C → ethane, CC + O=CNC1=CC(=O)OC1=O	42.0
CC(=O)NC1=CC(=O)OC1=O + water, O → acetic acid, CC(=O)O + NC1=CC(=O)OC1=O	0.7
CC(=O)OC1=CC(=O)OC1=O + hydrogen bromide, Br → CC(=O)OC1C(=O)OC(=O)C1Br	-35.2
CC(=O)OC1=CC(=O)OC1=O + hydrogen chloride, Cl → CC(=O)OC1(Cl)CC(=O)OC1=O	-35.2
CC(=O)OC1=CC(=O)OC1=O + bromine, BrBr → CC(=O)OC1(Br)C(=O)OC(=O)C1Br	-64.4
CC(=O)OC1=CC(=O)OC1=O + water, O → CC(=O)OC1C(=O)OC(=O)C1O	-22.9
CC(=O)OC1=CC(=O)OC1=O + water, O → acetic acid, CC(=O)O + O=C1C=C(O)C(=O)O1	-26.0
CC(=O)OC1=CC(=O)OC1=O + methane, C → ethane, CC + O=COC1=CC(=O)OC1=O	48.8
CC(=O)OC1=CC(=O)OC1=O + hydrogen, [H][H] → CC(=O)OC1CC(=O)OC1=O	-113.5
CC(=O)OC1=CC(=O)OC1=O + chlorine, ClCl → O=C1C=C(OC(=O)CCl)C(=O)O1 + hydrogen chloride, Cl	-89.1